**Computed torsional energies (isolated molecules, the rest relaxed at each angle, atoms numbered as in the SMILES, hydrogens last, from a machine-learned potential, ±0.004 eV)**

O=[N+]([O-])/C=C/C[SiH3]

O1-N2-C4-C5 angle (degrees),torsional energy (eV)
-150,0.045
-120,0.172
-90,0.268
-60,0.173
-30,0.047
0,0.000
30,0.047
60,0.173
90,0.268
120,0.172
150,0.045
180,0.000

Cl[C@H]1C=C[C@@H](c2ccccc2)C=C1

C4-C5-C6-C7 angle (degrees),torsional energy (eV)
-150,0.033
-120,0.000
-90,0.025
-60,0.094
-30,0.199
0,0.118
30,0.038
60,0.000
90,0.029
120,0.097
150,0.197
180,0.119

CC(C)c1ccn[nH]1

C1-C2-C4-C5 angle (degrees),torsional energy (eV)
-150,0.015
-120,0.001
-90,0.003
-60,0.008
-30,0.002
0,0.002
30,0.002
60,0.008
90,0.003
120,0.001
150,0.015
180,0.020

Clc1ccc(C2=CC2)cc1

C4-C5-C6-C7 angle (degrees),torsional energy (eV)
-150,0.031
-120,0.119
-90,0.205
-60,0.121
-30,0.032
0,0.000
30,0.032
60,0.121
90,0.205
120,0.119
150,0.031
180,0.000

COc1cccc(CCl)c1

C1-O2-C3-C4 angle (degrees),torsional energy (eV)
-150,0.053
-120,0.126
-90,0.140
-60,0.126
-30,0.053
0,0.008
30,0.053
60,0.126
90,0.140
120,0.126
150,0.053
180,0.000